Calculated geometry and vibrations of N#CN1C[C@@H](/C=C/c2ccccc2)C[C@@]1(O)B(O)O, C13H15BN2O3 (gas phase, Å, at the energy minimum)

Frequencies (harmonic, cm-1): 12, 33, 34, 54, 66, 90, 108, 126, 134, 172, 184, 231, 252, 310, 319, 345, 355, 369, 408, 423, 468, 494, 520, 534, 548, 566, 589, 628, 635, 640, 657, 699, 702, 724, 760, 843, 849, 859, 873, 916, 930, 932, 987, 991, 995, 1006, 1017, 1033, 1048, 1050, 1080, 1094, 1100, 1108, 1134, 1168, 1175, 1190, 1201, 1224, 1240, 1269, 1281, 1299, 1323, 1333, 1341, 1350, 1357, 1366, 1407, 1441, 1446, 1484, 1486, 1525, 1533, 1627, 1651, 1709, 2256, 3053, 3067, 3082, 3112, 3133, 3140, 3152, 3173, 3182, 3192, 3199, 3210, 3797, 3806, 3845
Zero-point energy: 7.368 eV
Entropy at 298.15 K (vibrations below 60 cm^-1 counted as 60): 574.9 J/(mol K)
Rotational constants (GHz): 1.008, 0.133, 0.128

34
N#CN1C[C@@H](/C=C/c2ccccc2)C[C@@]1(O)B(O)O C13H15BN2O3
C 0.22 0.61 0.20
H 4.13 3.74 3.22
C -0.78 -0.18 -1.98
H -0.71 0.99 0.61
B -2.23 -3.62 -1.15
H -0.06 4.65 3.26
C 0.77 4.05 2.90
N -2.20 -2.14 -4.55
O 0.10 -3.18 -1.89
C 2.06 4.31 3.35
C -1.07 -2.54 -1.38
C 2.88 2.52 1.97
H -0.47 2.85 1.65
H -1.50 0.61 -1.74
H 0.01 -2.35 0.48
C -0.63 -1.75 -0.16
H -0.14 -3.71 -2.66
C 1.59 2.24 1.52
H 2.30 0.71 0.16
H -0.18 0.13 -2.83
H -1.51 -1.44 0.41
H 1.07 -0.84 -1.10
H 3.71 1.92 1.61
O -2.97 -4.17 -2.15
C 1.39 1.14 0.57
N -1.50 -1.43 -2.26
C -1.85 -1.76 -3.50
C 0.54 3.03 2.00
H -2.87 -3.77 -3.03
H -3.12 -4.71 0.17
C 3.12 3.54 2.88
H 2.24 5.11 4.06
C 0.09 -0.53 -0.75
O -2.43 -4.04 0.12